**Conformers of CC(=O)[C@@H]1C[C@H](C(=O)O)CO1, calculated (gas phase, atoms numbered as in the SMILES, hydrogens last, machine-learned potential, ±0.1 kcal/mol)**

conformer: shape | ΔE (kcal/mol)
- 1: C1-C2-C4-C5 127°; C5-C6-C7-O8 -16°; C6-C7-O9-H19 178° | 0.00
- 2: C1-C2-C4-C5 143°; C5-C6-C7-O8 -101°; C6-C7-O9-H19 -176° | 0.02
- 3: C1-C2-C4-C5 94°; C5-C6-C7-O8 -56°; C6-C7-O9-H19 -180° | 0.88